Computed enthalpies of isomers (gas phase, 298.15 K, from a machine-learned potential, ±1 kJ/mol)

**C9H19NO2**

isomer: relative enthalpy (kJ/mol)
- CCO[C@@H]1N[C@@H](C)OCC[C@@H]1C: 6
- CCO[C@@H]1N[C@H](C)OCC[C@@H]1C: 5
- CCO[C@@H]1N[C@H](C)OCC[C@H]1C: 2
- CCO[C@@H]1N[C@@H](C)OCC[C@H]1C: 0

**C10H11FN2O3S**

- CO[C@@]1(/C(F)=N\O)C[C@@H](C(C)=O)c2nscc21: 21
- CO[C@@]1(/C(F)=N\O)C[C@H](C(C)=O)c2nscc21: 18
- CO[C@@]1(/C(F)=N/O)C[C@@H](C(C)=O)c2nscc21: 2
- CO[C@@]1(/C(F)=N/O)C[C@H](C(C)=O)c2nscc21: 0